Bond dissociation enthalpy by substituent (calculated, gas phase, 298.15 K, ±2 kJ/mol)

substituent: molecule, product, bond dissociation enthalpy (kJ/mol)
dimethylamino: CC(=O)Nc1ccc(N(C)C)o1, CC(=O)Nc1[c]cc(N(C)C)o1 + [H], 501.6
acetoxy: CC(=O)Nc1ccc(OC(C)=O)o1, CC(=O)Nc1[c]cc(OC(C)=O)o1 + [H], 504.2
ethyl: CCc1ccc(NC(C)=O)o1, CCc1c[c]c(NC(C)=O)o1 + [H], 505.1
methylthio: CSc1ccc(NC(C)=O)o1, CSc1c[c]c(NC(C)=O)o1 + [H], 508.0
H: CC(=O)Nc1ccco1 (2-acetamidofuran), CC(=O)Nc1[c]cco1 + [H], 508.6
methyl: CC(=O)Nc1ccc(C)o1, CC(=O)Nc1[c]cc(C)o1 + [H], 508.7
dimethoxyphosphoryloxy: COP(=O)(OC)Oc1ccc(NC(C)=O)o1, COP(=O)(OC)Oc1c[c]c(NC(C)=O)o1 + [H], 508.9
hydroxymethyl: CC(=O)Nc1ccc(CO)o1, CC(=O)Nc1[c]cc(CO)o1 + [H], 509.3
fluoro: CC(=O)Nc1ccc(F)o1, CC(=O)Nc1[c]cc(F)o1 + [H], 509.5
ethynyl: C#Cc1ccc(NC(C)=O)o1, C#Cc1c[c]c(NC(C)=O)o1 + [H], 509.6
nitro: CC(=O)Nc1ccc([N+](=O)[O-])o1, CC(=O)Nc1[c]cc([N+](=O)[O-])o1 + [H], 510.8
peroxycarboxy: CC(=O)Nc1ccc(C(=O)OO)o1, CC(=O)Nc1[c]cc(C(=O)OO)o1 + [H], 510.9